# Calculated electron affinities of radicals (gas phase, 298.15 K, machine-learned potential, ±0.02 eV)

radical	anion	electron affinity (eV)
C1CC(C2CC[N]2)C1	C1CC(C2CC[N-]2)C1	0.757
C#CCNC(=O)[CH]N(C)C	C#CCNC(=O)[CH-]N(C)C	1.203
CN(C)c1nc2ccc([NH])cc2[nH]1	CN(C)c1nc2ccc([NH-])cc2[nH]1	1.353
CN(C)C1=Nc2ccc(N)cc2[N]1	CN(C)c1nc2ccc(N)cc2[n-]1	2.199
C#CC[N]C(=O)CN(C)C	C#CC[N-]C(=O)CN(C)C	3.070
[C]#CCNC(=O)CN(C)C	[C-]#CCNC(=O)CN(C)C	3.277